Deprotonation enthalpy by substituent (calculated, gas phase, 298.15 K, ±0.02 eV)

substituent,molecule,product,deprotonation enthalpy (eV)
acetyl,CC(=O)CC(=O)CC=[N+]=[N-],CC(=O)CC(=O)[CH-]C=[N+]=[N-],14.814
methoxycarbonyl,COC(=O)CC(=O)CC=[N+]=[N-],COC(=O)CC(=O)[CH-]C=[N+]=[N-],15.026
vinyl,C=CCC(=O)CC=[N+]=[N-],C=CCC(=O)[CH-]C=[N+]=[N-],15.092
isopropyl,CC(C)CC(=O)CC=[N+]=[N-],CC(C)CC(=O)[CH-]C=[N+]=[N-],15.143
dimethylamino,CN(C)CC(=O)CC=[N+]=[N-],CN(C)CC(=O)[CH-]C=[N+]=[N-],15.164
methyl,CCC(=O)CC=[N+]=[N-],CCC(=O)[CH-]C=[N+]=[N-],15.207
H,CC(=O)CC=[N+]=[N-],CC(=O)[CH-]C=[N+]=[N-],15.230